Enthalpies of isomers, calculated (isolated molecules, 298.15 K):

C15H18N2O (±0.8 kcal/mol):

isomer                              ΔH relative to the lowest isomer listed (kcal/mol)
COc1ccc([C@@H](N)Cc2ccc(N)cc2)cc1   17.9
Nc1ccc(C[C@@H](CO)c2ccc(N)cc2)cc1   7.1
CC(C)(C)c1ccc(CC(=O)c2cnc[nH]2)cc1  4.7
COc1nc(-c2ccccc2)cc(C(C)(C)C)n1     4.6
O[C@@H](c1cnc2ccccc2n1)C1CCCCC1     4.4
Cc1ccc([C@@](N)(O)Cc2ccc(N)cc2)cc1  0.0

C6H6O5 (±0.2 kcal/mol):

isomer                          ΔH relative to the lowest isomer listed (kcal/mol)
O=C[C@@H]1COC(=O)[C@@H]1C(=O)O  1.6
O=C[C@@H]1COC(=O)[C@H]1C(=O)O   0.0

C11H9F2N5O2 (±0.9 kcal/mol):

isomer                                   ΔH relative to the lowest isomer listed (kcal/mol)
Cc1[nH]nnc1/C(=N\O)C(F)(F)C(=O)c1cccnc1  20.3
CC(=O)Nc1ccnc2c(C(F)F)c(/C=N\O)nnc12     0.0